**Calculated geometry (gas phase, Å, at the energy minimum)**

39
C12H26Si
H -2.7836 -0.5738 1.2287
H 0.4597 2.2681 1.2846
Si 1.3033 0.4755 -0.8181
H 0.8024 2.8965 -1.2454
C -1.8458 1.7306 0.0495
H 0.0546 -2.7338 -1.4523
C -1.0645 0.7531 0.9340
H 2.8758 0.0648 1.0848
H -2.4007 2.4266 0.6812
H 0.4865 0.9541 2.4625
H -1.6570 -3.0786 -1.2276
H 2.2717 -1.7341 -1.5098
H -2.1719 -0.8046 -0.7495
H 3.6457 0.9374 -0.2344
C 1.9489 -0.8221 -2.0129
C -0.2216 -0.2523 0.0760
H 0.1286 1.8801 -2.5219
C -0.1662 1.5817 1.8549
H 2.8176 -0.4110 -2.5313
H -0.7781 2.1825 2.5300
C -1.1204 -0.9701 -0.9847
H -1.6128 -0.6242 2.5490
H -0.9740 -0.5945 -1.9997
C -2.0889 0.0261 1.8161
H -1.1887 2.3149 -0.5897
H 0.3388 -1.1925 2.0069
C -0.5375 -2.6520 0.6151
H -2.6770 0.7634 2.3651
H 2.5927 1.7915 0.8879
C 2.7255 0.8552 0.3484
C -0.8285 -2.4676 -0.8703
C 0.9796 2.0078 -1.8513
H 1.2144 -1.0969 -2.7706
H -0.0387 -3.5940 0.8423
H -2.5681 1.2191 -0.5855
H 1.3608 -1.6711 0.6796
H -1.4692 -2.6223 1.1820
H 1.8597 2.2016 -2.4684
C 0.3267 -1.4347 0.9450
SMILES: CC(C)(C)C1([Si](C)(C)C)CCCC1